A relaxed molecule, calculated positions (Å). Atoms in the order of the SMILES, hydrogens last

atom x y z
C1 1.916 0.926 -1.615
C2 1.816 0.315 -0.580
C3 1.682 -0.414 0.677
C4 0.984 0.402 1.767
O5 -0.291 0.900 1.413
C6 -1.283 -0.079 1.268
O7 -1.211 -0.767 0.058
C8 -1.585 0.057 -1.063
N9 -1.244 -0.561 -2.296
H10 2.005 1.469 -2.523
H11 2.673 -0.683 1.048
H12 1.134 -1.336 0.495
H13 1.580 1.280 2.004
H14 0.901 -0.218 2.666
H15 -2.232 0.456 1.356
H16 -1.197 -0.833 2.054
H17 -1.065 1.009 -0.983
H18 -2.665 0.221 -1.015
H19 -0.242 -0.673 -2.359
H20 -1.674 -1.471 -2.375

Bonds of each atom but hydrogen, with their lengths:
C1: C2 1.206, H10 1.062
C2: C1 1.206, C3 1.459
C3: C2 1.459, C4 1.530, H11 1.092, H12 1.088
C4: C3 1.530, O5 1.414, H13 1.087, H14 1.095
O5: C4 1.414, C6 1.401
C6: O5 1.401, O7 1.394, H15 1.093, H16 1.093
O7: C6 1.394, C8 1.441
C8: O7 1.441, N9 1.421, H17 1.088, H18 1.093
N9: C8 1.421, H19 1.010, H20 1.010

Triple bond: C1#C2

SMILES: C#CCCOCOCN